Calculated positions (pm), displacements from the relaxed shape (pm), forces (nN, ±0.014) and work on the way back, half of force times distance (zJ), distorted molecules. Atoms in the order of the SMILES, hydrogens last

CC(=O)CC[C@H](O)[C@@H](O)[S@@](C)=O:

atom x y z dx dy dz Fx Fy Fz work
C1 -315.6 7.7 -133.6 -4.4 1.8 0.6 3.817 1.573 -2.045 8
C2 -162.7 -0.9 -115.1 -0.8 1.8 2.0 0.832 0.496 -1.335 1
O3 -87.5 96.5 -122.7 4.3 0.0 -2.2 -1.957 -1.483 0.405 5
C4 -108.5 -142.2 -97.2 -3.4 -1.3 -0.9 3.149 2.339 0.896 7
C5 49.7 -152.0 -93.5 2.6 -2.9 0.7 -1.931 3.017 -0.675 7
C6 112.3 -125.3 44.3 2.2 2.6 1.8 -0.942 -2.021 -1.318 5
O7 51.3 -223.0 131.0 -2.7 0.2 -0.2 0.476 0.616 -1.399 0
C8 90.1 13.0 103.1 -0.9 2.2 0.6 2.023 -1.263 -0.069 2
O9 142.1 10.7 234.4 2.4 -3.3 0.8 -2.491 0.161 -0.449 3
S10 190.1 133.9 4.8 -2.6 1.0 -2.5 1.995 -0.453 1.944 5
C11 102.5 277.9 59.5 -0.3 -1.1 0.2 0.105 0.671 0.818 0
O12 319.4 132.3 86.9 -0.1 0.7 -0.5 -1.424 0.075 -1.292 0
H13 -341.7 111.8 -140.8 0.4 2.0 0.2 -0.543 0.392 0.148 0
H14 -359.6 -41.9 -54.5 1.7 1.0 -3.7 -1.876 -1.388 2.678 7
H15 -341.8 -43.9 -225.2 -1.2 3.2 -0.4 -0.042 -0.121 -0.275 0
H16 -147.3 -201.8 -175.4 -1.5 2.4 0.1 -0.738 -1.122 -1.429 1
H17 -148.4 -178.6 -5.5 -1.7 2.4 -2.1 -0.609 -0.832 1.286 2
H18 75.4 -251.2 -125.9 -1.5 -2.4 0.8 0.538 -0.452 -0.155 0
H19 88.3 -74.0 -165.4 -1.1 3.6 -0.6 -0.337 -1.616 0.900 3
H20 221.3 -145.2 32.1 3.1 -0.6 -1.6 -0.786 0.379 0.645 2
H21 81.6 -201.3 218.1 -2.1 -3.1 -1.4 0.383 0.214 1.330 2
H22 -12.1 43.8 96.6 0.9 1.5 -5.3 -0.900 0.214 0.672 2
H23 231.6 43.8 226.5 -1.0 -1.0 1.4 1.637 0.641 -0.313 1
H24 92.0 276.6 169.0 -0.5 0.2 1.4 0.143 -0.219 -0.605 0
H25 6.1 279.6 10.8 -0.2 0.0 1.7 -0.327 0.157 -0.260 0
H26 164.0 363.0 30.9 1.5 -1.5 2.1 -0.193 0.024 -0.104 0

Sum of the work: 65 zJ. Energy above the relaxed shape: 65 zJ

CC(C)(C)/C=C/C=C\C=C/OC(F)(F)F:

atom x y z dx dy dz Fx Fy Fz work
C1 15.0 380.7 -119.6 0.4 5.8 9.3 -0.135 -4.457 -6.117 41
C2 57.5 287.5 -10.5 0.0 0.0 0.0 0.263 0.222 1.523 0
C3 63.3 374.2 115.7 0.0 0.0 0.0 0.210 -0.330 0.652 0
C4 195.6 229.1 -38.1 0.0 0.0 0.0 -0.105 0.123 -0.167 0
C5 -47.0 181.3 10.0 0.0 0.0 0.0 -0.029 0.104 -0.139 0
C6 -29.3 48.4 5.8 0.0 0.0 0.0 -0.010 0.013 0.015 0
C7 -138.2 -44.8 27.5 0.0 0.0 0.0 0.007 -0.005 0.022 0
C8 -130.0 -179.6 25.4 0.0 0.0 0.0 -0.030 0.004 -0.006 0
C9 -9.2 -255.5 0.7 0.0 0.0 0.0 -0.021 -0.017 0.007 0
C10 -3.1 -388.8 -0.9 0.0 0.0 0.0 0.022 0.003 0.004 0
O11 -117.7 -463.5 22.0 0.0 0.0 0.0 -0.006 -0.053 0.003 0
C12 -101.8 -597.1 18.5 0.0 0.0 0.0 -0.045 0.020 -0.042 0
F13 -219.2 -652.6 41.3 0.0 0.0 0.0 0.020 0.008 0.006 0
F14 -56.8 -639.6 -99.7 0.0 0.0 0.0 0.005 0.009 0.046 0
F15 -15.5 -640.1 110.7 0.0 0.0 0.0 0.007 0.002 -0.014 0
H16 10.5 316.4 -220.8 0.0 0.0 0.0 0.112 2.042 3.025 0
H17 85.3 456.8 -143.1 0.0 0.0 0.0 0.948 1.381 0.351 0
H18 -84.1 418.0 -111.6 0.0 0.0 0.0 -1.237 0.860 0.758 0
H19 94.6 315.2 201.9 0.0 0.0 0.0 0.012 0.061 0.115 0
H20 134.2 456.1 102.3 0.0 0.0 0.0 -0.004 -0.030 -0.018 0
H21 -34.4 417.3 137.6 0.0 0.0 0.0 -0.013 -0.008 -0.003 0
H22 195.4 168.5 -128.7 0.0 0.0 0.0 -0.004 -0.003 -0.023 0
H23 229.7 167.2 44.9 0.0 0.0 0.0 -0.033 0.010 0.026 0
H24 267.6 309.7 -51.8 0.0 0.0 0.0 0.020 0.011 0.002 0
H25 -147.0 219.0 30.4 0.0 0.0 0.0 -0.017 0.000 0.004 0
H26 69.2 8.4 -14.3 0.0 0.0 0.0 0.018 -0.005 -0.014 0
H27 -235.1 -0.7 47.4 0.0 0.0 0.0 0.001 0.004 -0.007 0
H28 -220.0 -236.8 43.4 0.0 0.0 0.0 0.013 0.012 0.000 0
H29 83.9 -204.2 -17.9 0.0 0.0 0.0 0.037 0.017 -0.008 0
H30 87.0 -445.2 -19.3 0.0 0.0 0.0 -0.003 0.004 -0.002 0

Sum of the work: 41 zJ. Energy above the relaxed shape: 45 zJ

C=CC/C=C/[C@H]1C[C@H]1C:

atom x y z dx dy dz Fx Fy Fz work
C1 299.1 189.4 160.3 0.1 -0.6 -1.6 -1.628 0.874 1.742 2
C2 231.1 80.4 128.8 0.0 0.8 -2.2 -1.786 -0.104 1.972 2
C3 103.2 34.3 199.2 -2.0 -1.0 -0.6 1.699 1.302 0.419 2
C4 -10.7 34.7 104.2 1.0 0.3 -1.4 -0.749 0.025 -0.132 0
C5 -78.2 -73.8 67.2 -0.5 1.8 -2.1 1.236 -2.353 1.808 4
C6 -191.8 -85.5 -23.0 -0.7 -3.9 2.7 0.260 2.396 -3.654 10
C7 -225.1 27.2 -125.9 -5.7 -1.3 -1.9 7.401 -0.915 1.795 22
C8 -166.5 -105.7 -174.2 2.1 -1.9 -0.1 -5.690 0.666 2.004 7
C9 -34.5 -112.5 -228.2 -4.8 0.8 2.7 4.929 -1.453 -2.501 16
H10 386.5 218.1 109.2 -2.0 0.0 1.0 1.414 0.434 -0.831 2
H11 263.0 255.6 240.9 -3.5 0.6 -1.2 0.477 -0.656 -0.772 1
H12 262.6 16.4 51.9 -2.9 -0.3 2.2 0.843 -1.115 -1.685 3
H13 88.1 101.6 286.2 2.8 -0.9 2.5 -0.288 -0.466 -0.835 1
H14 118.2 -65.5 239.6 -0.6 -0.3 -1.0 0.008 -0.312 -0.016 0
H15 -39.4 129.2 61.8 1.3 -1.3 -2.5 -0.079 0.628 -0.038 0
H16 -43.5 -171.3 111.5 3.8 -0.7 -1.1 -0.637 1.464 -0.589 1
H17 -277.9 -134.2 14.2 0.5 -1.8 0.7 -0.967 -0.928 0.609 -1
H18 -149.8 112.1 -127.1 0.0 1.1 0.5 -1.879 -1.720 0.016 1
H19 -322.1 53.4 -141.4 0.3 -1.8 0.5 -3.970 0.794 -0.778 2
H20 -243.8 -168.4 -222.0 -1.8 -1.0 -0.3 0.997 0.271 0.395 1
H21 -28.6 -79.6 -334.7 0.1 2.9 0.7 -0.340 -0.641 1.041 1
H22 10.2 -216.2 -221.0 1.6 -1.0 4.3 -0.952 1.519 -0.377 2
H23 38.2 -49.7 -177.0 -0.8 -0.9 -0.9 -0.296 0.290 0.406 0

Sum of the work: 80 zJ. Energy above the relaxed shape: 78 zJ

CC(=O)Cc1cccc(OP(=O)(O)O)c1:

atom x y z dx dy dz Fx Fy Fz work
C1 -333.3 180.9 -10.7 0.3 0.9 -0.9 0.100 -4.190 0.935 2
C2 -200.0 109.1 -10.6 0.3 -1.5 -2.2 0.103 0.615 1.364 2
O3 -95.9 173.1 -10.2 0.4 0.2 0.8 -0.771 -0.888 -0.413 0
C4 -207.2 -43.7 -1.8 -1.2 -1.6 3.9 2.385 -0.421 -3.422 8
C5 -72.5 -107.2 37.6 3.6 -3.4 2.3 -1.304 2.876 -4.356 12
C6 -57.1 -172.9 154.3 3.7 -0.5 -1.0 -3.732 -1.360 3.086 8
C7 66.5 -214.4 197.4 0.5 -0.8 1.3 0.386 -0.219 -0.442 0
C8 175.1 -183.3 120.5 -3.5 -2.9 -1.6 4.019 0.805 0.075 8
C9 162.6 -110.0 2.5 0.9 0.4 -0.8 -1.172 -0.347 -0.678 0
O10 274.7 -66.2 -65.0 0.4 -0.3 -2.0 0.364 -0.550 0.953 1
P11 266.6 75.1 -135.9 -0.2 -0.8 1.0 1.171 1.852 1.213 0
O12 209.7 73.3 -269.0 3.0 -0.5 0.5 -0.607 0.169 -0.628 1
O13 420.4 116.5 -131.5 1.8 0.6 -0.3 -1.825 -0.796 1.812 2
O14 197.9 173.3 -28.7 -3.8 0.1 3.6 4.329 -1.316 -1.361 11
C15 37.8 -78.8 -48.1 2.3 0.3 -4.1 -0.503 -2.700 5.697 13
H16 -381.0 165.2 86.4 2.0 1.4 0.3 0.047 -0.095 -0.088 0
H17 -398.5 139.2 -85.9 -0.9 2.3 0.8 -0.385 -0.163 -0.386 0
H18 -318.1 280.6 -25.0 2.5 -5.8 1.7 0.555 4.227 -0.755 12
H19 -287.7 -76.6 59.3 0.2 -3.9 -0.1 -1.061 -0.154 1.009 0
H20 -235.7 -72.7 -109.1 -1.4 -0.4 -2.0 0.583 0.258 2.063 3
H21 -150.2 -193.4 215.7 -3.3 -0.9 -1.9 2.119 0.433 -1.078 3
H22 78.0 -267.7 288.5 0.5 0.2 -0.5 0.164 -0.490 0.892 0
H23 279.2 -201.0 155.0 1.0 3.8 -0.9 -1.469 -0.158 -0.365 1
H24 445.7 145.8 -217.3 -2.6 0.3 0.3 0.563 0.602 -1.588 1
H25 104.8 171.6 -35.3 0.3 -0.4 -4.4 -3.397 0.119 0.028 1
H26 27.6 -29.4 -136.7 2.6 -0.3 2.5 -0.661 1.891 -3.568 6

Sum of the work: 95 zJ. Energy above the relaxed shape: 94 zJ

C#CCSCBr:

atom x y z dx dy dz Fx Fy Fz work
C1 35.0 211.7 -40.2 10.5 -13.4 15.2 15.309 34.048 -31.122 384
C2 0.5 141.7 26.9 11.2 1.4 4.3 -15.102 -33.635 29.844 44
C3 -37.3 32.3 111.9 15.0 -2.0 -1.2 -11.755 5.752 3.285 96
S4 51.2 -102.1 125.5 -9.9 5.2 12.2 5.257 -6.918 -2.596 60
C5 47.5 -141.9 -53.9 -5.3 8.1 4.7 -0.032 -3.609 2.614 8
Br6 -127.0 -206.7 -125.8 -5.7 11.1 -9.0 0.790 0.002 0.703 5
H7 58.7 293.5 -103.5 4.0 -7.7 19.5 0.347 -0.330 -0.117 -1
H8 -162.3 -11.8 86.8 -10.4 -10.4 -0.2 5.377 2.899 0.729 43
H9 -47.7 77.3 217.5 6.7 7.8 1.4 -0.083 -1.302 -2.144 7
H10 125.5 -215.8 -74.4 1.2 13.7 2.2 -0.814 -0.214 0.179 2
H11 64.0 -61.1 -115.3 -9.3 3.1 6.4 0.706 3.305 -1.375 3

Sum of the work: 651 zJ. Energy above the relaxed shape: 602 zJ